Bonds broken and formed (computed, gas phase, 298.15 K, bond dissociation enthalpies in kJ/mol, machine-learned potential, ±2 kJ/mol)

NC(=S)CC(=O)O + Br -> NBr + O=C(O)CC=S; broken N-C in NC(=S)CC(=O)O 427.8, Br-H in Br 364.7; formed N-Br in NBr 217.8, C-H in O=C(O)CC=S 391.5; ΔH 792.5 - 609.3 = 183.2 kJ/mol

C=CC=NN + O -> NN=CO + C=C; broken C-C in C=CC=NN 451.7, O-H in O 496.4; formed C-O in NN=CO 451.3, C-H in C=C 462.1; ΔH 948.1 - 913.4 = 34.7 kJ/mol

CC(=O)c1cccs1 + N -> CC(=O)c1ccc(N)s1 + [H][H]; broken C-H in CC(=O)c1cccs1 490.9, N-H in N 448.6; formed C-N in CC(=O)c1ccc(N)s1 445.6, H-H in [H][H] 435.4; ΔH 939.5 - 881.0 = 58.5 kJ/mol

NC(=O)c1coc(S)n1 + CCl -> CC(N)=O + Sc1nc(Cl)co1; broken C-C in NC(=O)c1coc(S)n1 460.8, C-Cl in CCl 349.7; formed C-C in CC(N)=O 366.9, C-Cl in Sc1nc(Cl)co1 419.0; ΔH 810.5 - 785.9 = 24.6 kJ/mol